**Vibrations (calculated, gas phase, harmonic)**

CC[C@@H]1CC[C@@H](Oc2ccccc2)C1, C13H18O:

Frequencies (harmonic, cm-1): 30, 52, 67, 93, 112, 163, 196, 227, 244, 295, 364, 402, 421, 436, 480, 521, 554, 602, 622, 704, 722, 764, 775, 804, 822, 834, 875, 889, 898, 935, 956, 975, 977, 981, 995, 1014, 1034, 1047, 1050, 1064, 1103, 1116, 1138, 1168, 1170, 1194, 1207, 1239, 1250, 1276, 1281, 1297, 1323, 1328, 1329, 1346, 1357, 1362, 1373, 1393, 1410, 1417, 1478, 1483, 1491, 1494, 1507, 1511, 1514, 1533, 1635, 1652, 3014, 3021, 3028, 3036, 3036, 3051, 3060, 3065, 3099, 3109, 3112, 3115, 3117, 3182, 3189, 3203, 3210, 3220
Zero-point energy: 743.1 kJ/mol
Entropy at 298.15 K (vibrations below 60 cm^-1 counted as 60): 476.0 J/(mol K)
Rotational constants (GHz): 1.981, 0.301, 0.287

CC[C@@H]1CC[C@@H](S)C1, C7H14S:

Frequencies (harmonic, cm-1): 30, 96, 127, 185, 240, 256, 304, 319, 398, 440, 549, 647, 688, 777, 809, 865, 885, 943, 946, 955, 982, 988, 1046, 1064, 1115, 1134, 1151, 1174, 1229, 1249, 1260, 1289, 1300, 1316, 1324, 1341, 1357, 1378, 1409, 1417, 1483, 1492, 1495, 1508, 1512, 1515, 2695, 3009, 3014, 3020, 3031, 3036, 3053, 3059, 3092, 3097, 3103, 3110, 3112, 3117
Zero-point energy: 517.6 kJ/mol
Entropy at 298.15 K (vibrations below 60 cm^-1 counted as 60): 394.4 J/(mol K)
Rotational constants (GHz): 3.423, 0.900, 0.834

CC[C@@H]1CC[C@H](S)C1, C7H14S:

Frequencies (harmonic, cm-1): 39, 84, 118, 183, 219, 245, 259, 328, 414, 424, 482, 584, 774, 783, 807, 859, 883, 939, 948, 959, 984, 1015, 1046, 1059, 1105, 1146, 1153, 1197, 1222, 1250, 1281, 1284, 1297, 1319, 1332, 1349, 1350, 1374, 1405, 1417, 1490, 1491, 1496, 1508, 1514, 1517, 2700, 3001, 3021, 3032, 3036, 3040, 3056, 3061, 3062, 3097, 3098, 3109, 3116, 3119
Zero-point energy: 517.3 kJ/mol
Entropy at 298.15 K (vibrations below 60 cm^-1 counted as 60): 398.6 J/(mol K)
Rotational constants (GHz): 4.700, 0.789, 0.712

CC[C@@H]1CC[C@@H](c2ccc(C)cc2)C1, C14H20:

Frequencies (harmonic, cm-1): 22, 26, 34, 73, 113, 145, 175, 209, 227, 261, 284, 356, 365, 403, 414, 433, 509, 540, 562, 612, 656, 727, 739, 781, 818, 830, 845, 852, 881, 928, 942, 956, 962, 965, 982, 1001, 1009, 1039, 1051, 1060, 1064, 1098, 1124, 1132, 1155, 1164, 1202, 1224, 1232, 1244, 1252, 1284, 1300, 1302, 1314, 1321, 1333, 1342, 1350, 1369, 1381, 1404, 1416, 1417, 1446, 1490, 1492, 1496, 1498, 1502, 1508, 1511, 1514, 1554, 1622, 1665, 2988, 3016, 3022, 3030, 3034, 3037, 3042, 3052, 3058, 3090, 3099, 3103, 3103, 3106, 3115, 3126, 3157, 3162, 3176, 3180
Zero-point energy: 802.7 kJ/mol
Entropy at 298.15 K (vibrations below 60 cm^-1 counted as 60): 492.6 J/(mol K)
Rotational constants (GHz): 1.601, 0.312, 0.288

CC[C@@H]1CC[C@H](c2ccco2)C1, C11H16O:

Frequencies (harmonic, cm-1): 9, 49, 68, 98, 126, 194, 215, 254, 344, 350, 409, 429, 520, 590, 610, 696, 744, 779, 784, 790, 814, 867, 873, 896, 905, 942, 953, 971, 982, 988, 1028, 1041, 1065, 1085, 1101, 1141, 1163, 1183, 1202, 1220, 1244, 1260, 1275, 1284, 1294, 1302, 1317, 1335, 1342, 1374, 1378, 1403, 1417, 1423, 1491, 1494, 1496, 1508, 1514, 1518, 1555, 1645, 2999, 3018, 3029, 3035, 3045, 3046, 3057, 3065, 3090, 3101, 3108, 3116, 3116, 3254, 3266, 3290
Zero-point energy: 651.9 kJ/mol
Entropy at 298.15 K (vibrations below 60 cm^-1 counted as 60): 447.5 J/(mol K)
Rotational constants (GHz): 2.161, 0.464, 0.431

CC[C@@H]1CC[C@@H](c2cccs2)C1, C11H16S:

Frequencies (harmonic, cm-1): 4, 25, 88, 116, 168, 186, 204, 258, 318, 331, 398, 432, 523, 533, 591, 603, 624, 688, 704, 758, 780, 833, 841, 862, 879, 910, 911, 931, 960, 962, 1003, 1047, 1056, 1061, 1094, 1104, 1120, 1139, 1163, 1222, 1227, 1246, 1261, 1281, 1301, 1306, 1320, 1324, 1352, 1352, 1371, 1404, 1407, 1417, 1488, 1490, 1492, 1498, 1508, 1511, 1514, 1580, 2992, 3016, 3024, 3031, 3035, 3050, 3057, 3059, 3092, 3104, 3108, 3109, 3115, 3205, 3223, 3255
Zero-point energy: 643.3 kJ/mol
Entropy at 298.15 K (vibrations below 60 cm^-1 counted as 60): 449.5 J/(mol K)
Rotational constants (GHz): 1.684, 0.456, 0.413